Conformers, calculated (gas phase, atoms numbered as in the SMILES, hydrogens last, machine-learned potential, ±0.4 kJ/mol)

O=C(O)C(=S)C[SiH3]:

| conformer | shape | energy above the lowest (kJ/mol) |
| --- | --- | --- |
| 1 | O1-C2-O3-H8 -180°; O1-C2-C4-S5 180°; C2-C4-C6-Si7 86° | 0.00 |
| 2 | O1-C2-O3-H8 0°; O1-C2-C4-S5 -173°; C2-C4-C6-Si7 86° | 11.33 |

O=C(O)C(=S)Cc1ccc(F)cc1:

| conformer | shape | energy above the lowest (kJ/mol) |
| --- | --- | --- |
| 1 | O1-C2-O3-H14 -178°; O1-C2-C4-S5 174°; C2-C4-C6-C7 -82°; C4-C6-C7-C8 95° | 0.00 |
| 2 | O1-C2-O3-H14 178°; O1-C2-C4-S5 -175°; C2-C4-C6-C7 84°; C4-C6-C7-C8 91° | 0.22 |
| 3 | O1-C2-O3-H14 0°; O1-C2-C4-S5 149°; C2-C4-C6-C7 -70°; C4-C6-C7-C8 -78° | 7.74 |
| 4 | O1-C2-O3-H14 -1°; O1-C2-C4-S5 43°; C2-C4-C6-C7 61°; C4-C6-C7-C8 -105° | 14.37 |

O=C(O)CC(=S)CB(O)O:

| conformer | shape | energy above the lowest (kJ/mol) |
| --- | --- | --- |
| 1 | O1-C2-O3-H11 -1°; O1-C2-C4-C5 -4°; C2-C4-C5-S6 112°; C4-C5-C7-B8 121°; C5-C7-B8-O9 131°; hydrogen bond O10-H···O1 1.88 Å | 0.00 |
| 2 | O1-C2-O3-H11 -1°; O1-C2-C4-C5 61°; C2-C4-C5-S6 125°; C4-C5-C7-B8 105°; C5-C7-B8-O9 68°; hydrogen bond O10-H···O1 2.21 Å | 10.84 |
| 3 | O1-C2-O3-H11 0°; O1-C2-C4-C5 78°; C2-C4-C5-S6 118°; C4-C5-C7-B8 -101°; C5-C7-B8-O9 -45° | 16.02 |
| 4 | O1-C2-O3-H11 -1°; O1-C2-C4-C5 123°; C2-C4-C5-S6 -97°; C4-C5-C7-B8 105°; C5-C7-B8-O9 44° | 20.77 |
| 5 | O1-C2-O3-H11 -177°; O1-C2-C4-C5 135°; C2-C4-C5-S6 63°; C4-C5-C7-B8 71°; C5-C7-B8-O9 3° | 26.74 |

O=C(O)CC(=S)CBr:

| conformer | shape | energy above the lowest (kJ/mol) |
| --- | --- | --- |
| 1 | O1-C2-O3-H9 -1°; O1-C2-C4-C5 -11°; C2-C4-C5-S6 -113°; C4-C5-C7-Br8 64° | 0.00 |
| 2 | O1-C2-O3-H9 0°; O1-C2-C4-C5 -3°; C2-C4-C5-S6 -120°; C4-C5-C7-Br8 56° | 0.03 |
| 3 | O1-C2-O3-H9 -1°; O1-C2-C4-C5 137°; C2-C4-C5-S6 -92°; C4-C5-C7-Br8 68° | 5.94 |
| 4 | O1-C2-O3-H9 -1°; O1-C2-C4-C5 -153°; C2-C4-C5-S6 -115°; C4-C5-C7-Br8 68° | 8.46 |
| 5 | O1-C2-O3-H9 0°; O1-C2-C4-C5 -18°; C2-C4-C5-S6 81°; C4-C5-C7-Br8 54° | 9.86 |

O=C(O)CC(=S)CC1CCC1:

| conformer | shape | energy above the lowest (kJ/mol) |
| --- | --- | --- |
| 1 | O1-C2-O3-H12 0°; O1-C2-C4-C5 3°; C2-C4-C5-S6 111°; C4-C5-C7-C8 -78°; C5-C7-C8-C9 -68° | 0.00 |
| 2 | O1-C2-O3-H12 0°; O1-C2-C4-C5 3°; C2-C4-C5-S6 113°; C4-C5-C7-C8 -90°; C5-C7-C8-C9 177° | 0.74 |
| 3 | O1-C2-O3-H12 -174°; O1-C2-C4-C5 123°; C2-C4-C5-S6 72°; C4-C5-C7-C8 65°; C5-C7-C8-C9 65° | 2.34 |
| 4 | O1-C2-O3-H12 0°; O1-C2-C4-C5 4°; C2-C4-C5-S6 81°; C4-C5-C7-C8 73°; C5-C7-C8-C9 174° | 2.79 |
| 5 | O1-C2-O3-H12 -1°; O1-C2-C4-C5 132°; C2-C4-C5-S6 -89°; C4-C5-C7-C8 79°; C5-C7-C8-C9 173° | 3.85 |

O=C(O)CC(=S)CCO:

| conformer | shape | energy above the lowest (kJ/mol) |
| --- | --- | --- |
| 1 | O1-C2-O3-H10 -1°; O1-C2-C4-C5 56°; C2-C4-C5-S6 60°; C4-C5-C7-C8 80°; C5-C7-C8-O9 -65°; hydrogen bond O9-H···O1 1.94 Å | 0.00 |
| 2 | O1-C2-O3-H10 0°; O1-C2-C4-C5 12°; C2-C4-C5-S6 82°; C4-C5-C7-C8 61°; C5-C7-C8-O9 66°; hydrogen bond O9-H···O1 2.01 Å | 0.32 |
| 3 | O1-C2-O3-H10 0°; O1-C2-C4-C5 -70°; C2-C4-C5-S6 -132°; C4-C5-C7-C8 66°; C5-C7-C8-O9 -62°; hydrogen bond O9-H···O1 2.06 Å | 0.95 |
| 4 | O1-C2-O3-H10 0°; O1-C2-C4-C5 -4°; C2-C4-C5-S6 -116°; C4-C5-C7-C8 93°; C5-C7-C8-O9 -62° | 4.28 |
| 5 | O1-C2-O3-H10 0°; O1-C2-C4-C5 -11°; C2-C4-C5-S6 -124°; C4-C5-C7-C8 41°; C5-C7-C8-O9 52° | 5.93 |